## Geometry, computed (gas phase, Å, at the energy minimum)

### O=C(N[C@H]1C[C@@H]2CCC[C@H]2CS1)c1ccsn1, C12H16N2OS2

Rotational constants (GHz): 0.682, 0.193, 0.187

33
C12H16N2OS2
O 2.8127 -1.4413 -0.6716
C 2.2211 -0.5273 -1.2265
N 0.8813 -0.4571 -1.3518
C 0.0309 -1.5487 -0.9024
C -0.1232 -1.5499 0.6202
C -0.9173 -0.3593 1.1170
C -1.1375 -0.2812 2.6256
C -2.3579 0.6549 2.7971
C -2.9721 0.8120 1.3866
C -2.3417 -0.3153 0.5709
C -2.3740 -0.1401 -0.9313
S -1.5466 -1.5157 -1.7822
C 2.9669 0.6224 -1.8238
C 4.3789 0.7183 -1.8041
C 4.7723 1.8722 -2.4234
S 3.3963 2.7134 -2.9604
N 2.3152 1.6145 -2.4072
H 0.5022 0.2843 -1.9181
H 0.4994 -2.4851 -1.2097
H -0.6246 -2.4756 0.9126
H 0.8800 -1.5630 1.0500
H -0.4149 0.5604 0.7901
H -1.3689 -1.2792 3.0043
H -0.2564 0.0717 3.1594
H -3.0789 0.2266 3.4913
H -2.0635 1.6212 3.2023
H -2.6805 1.7707 0.9514
H -4.0607 0.7739 1.3921
H -2.8296 -1.2643 0.8222
H -1.9123 0.8088 -1.2145
H -3.3905 -0.1442 -1.3254
H 5.0228 -0.0227 -1.3614
H 5.7711 2.2446 -2.5794

### O=C(N[C@H]1C[C@@H]2CCC[C@H]2S1)c1ncnc2ccccc12, C16H17N3OS

Rotational constants (GHz): 0.744, 0.126, 0.120

38
C16H17N3OS
O -1.9677 0.3030 1.1687
C -0.8593 -0.2074 1.0824
N -0.4317 -0.8632 -0.0116
C -1.2920 -1.0253 -1.1652
C -1.2994 0.2247 -2.0673
C -0.1150 0.0350 -2.9870
C 0.1770 0.8661 -4.2277
C 1.0732 -0.0836 -5.0776
C 0.9478 -1.5012 -4.4434
C -0.2945 -1.3472 -3.5852
S -0.6543 -2.4238 -2.1766
C 0.1720 -0.1548 2.1949
N 1.3332 -0.7073 1.9061
C 2.2963 -0.6773 2.8557
N 2.2070 -0.1485 4.0484
C 1.0137 0.4243 4.3662
C 0.8779 1.0048 5.6486
C -0.3078 1.5848 6.0104
C -1.3982 1.6091 5.1112
C -1.2955 1.0597 3.8600
C -0.0764 0.4516 3.4572
H 0.4976 -1.2537 0.0034
H -2.2919 -1.2542 -0.8045
H -2.2260 0.2516 -2.6447
H -1.2579 1.1133 -1.4394
H 0.7940 0.0011 -2.3737
H 0.6676 1.8116 -4.0051
H -0.7521 1.0897 -4.7547
H 0.7478 -0.0928 -6.1162
H 2.1110 0.2448 -5.0725
H 0.8696 -2.2873 -5.1910
H 1.8066 -1.7210 -3.8085
H -1.1757 -1.3315 -4.2334
H 3.2351 -1.1420 2.5865
H 1.7293 0.9687 6.3119
H -0.4150 2.0290 6.9899
H -2.3267 2.0702 5.4163
H -2.1196 1.0792 3.1673